Bonds broken and formed (calculated, isolated molecules, 298.15 K, bond dissociation enthalpies in kJ/mol, machine-learned potential, ±2 kJ/mol)

CN(C)C(=O)Cc1ccncc1 + Cl → CN(C)C(=O)CCl + c1ccncc1; broken C-C in CN(C)C(=O)Cc1ccncc1 416.6, Cl-H in Cl 431.1; formed C-Cl in CN(C)C(=O)CCl 329.2, C-H in c1ccncc1 468.2; ΔH 847.7 - 797.4 = 50.3 kJ/mol